Computed conformers (isolated molecules, atoms numbered as in the SMILES, hydrogens last, machine-learned potential, ±0.1 kcal/mol)

CS(=O)(=O)[C@@H]1CCS[C@@H](/N=C/c2nnsn2)[C@]1(F)C(N)=O:

conformer: shape | energy above the lowest (kcal/mol)
- 1: C1-S2-C5-C6 -123°; S8-C9-N10-C11 4°; N10-C11-C12-N13 179°; C9-C17-C19-N20 22°; C17-C19-N20-H32 176°; S2 on C5 axial; N10 on C9 equatorial; F18 on C17 axial; C19 on C17 equatorial; hydrogen bond N20-H···N10 1.91 Å | 0.00
- 2: C1-S2-C5-C6 177°; S8-C9-N10-C11 -119°; N10-C11-C12-N13 -3°; C9-C17-C19-N20 -50°; C17-C19-N20-H32 -175°; S2 on C5 equatorial; N10 on C9 axial; F18 on C17 equatorial; C19 on C17 axial | 0.62
- 3: C1-S2-C5-C6 -157°; S8-C9-N10-C11 -88°; N10-C11-C12-N13 -177°; C9-C17-C19-N20 128°; C17-C19-N20-H32 -171°; S2 on C5 axial; N10 on C9 equatorial; F18 on C17 axial; C19 on C17 equatorial | 1.67
- 4: C1-S2-C5-C6 -76°; S8-C9-N10-C11 -111°; N10-C11-C12-N13 0°; C9-C17-C19-N20 129°; C17-C19-N20-H32 16°; S2 on C5 equatorial; N10 on C9 axial; F18 on C17 equatorial; C19 on C17 axial | 2.55

CS(=O)(=O)[C@@H]1CCS[C@@H](/N=C\c2nnsn2)[C@]1(F)C(N)=O:

- 1: C1-S2-C5-C6 30°; S8-C9-N10-C11 -140°; N10-C11-C12-N13 -7°; C9-C17-C19-N20 73°; C17-C19-N20-H32 8°; S2 on C5 equatorial; N10 on C9 axial; F18 on C17 equatorial; C19 on C17 axial | 0.00
- 2: C1-S2-C5-C6 -145°; S8-C9-N10-C11 -82°; N10-C11-C12-N13 179°; C9-C17-C19-N20 96°; C17-C19-N20-H32 25°; S2 on C5 equatorial; N10 on C9 axial; F18 on C17 equatorial; C19 on C17 axial | 0.16
- 3: C1-S2-C5-C6 31°; S8-C9-N10-C11 -89°; N10-C11-C12-N13 -176°; C9-C17-C19-N20 89°; C17-C19-N20-H32 172°; S2 on C5 equatorial; N10 on C9 axial; F18 on C17 equatorial; C19 on C17 axial | 0.18
- 4: C1-S2-C5-C6 31°; S8-C9-N10-C11 -86°; N10-C11-C12-N13 -1°; C9-C17-C19-N20 88°; C17-C19-N20-H32 23°; S2 on C5 equatorial; N10 on C9 axial; F18 on C17 equatorial; C19 on C17 axial | 0.44
- 5: C1-S2-C5-C6 30°; S8-C9-N10-C11 -130°; N10-C11-C12-N13 172°; C9-C17-C19-N20 85°; C17-C19-N20-H32 20°; S2 on C5 equatorial; N10 on C9 axial; F18 on C17 equatorial; C19 on C17 axial | 0.68

CS(=O)(=O)[C@@H]1CCS[C@@]2(OC(=O)c3nccnn3)NCS[C@@H]12:

- 1: C1-S2-C5-C6 -148°; S8-C9-O10-C11 67°; C9-O10-C11-O12 8°; O10-C11-C13-N14 -147°; hydrogen bond N19-H···O12 2.21 Å | 0.00
- 2: C1-S2-C5-C6 -170°; S8-C9-O10-C11 -179°; C9-O10-C11-O12 -10°; O10-C11-C13-N14 -153°; hydrogen bond N19-H···O12 2.23 Å | 0.53
- 3: C1-S2-C5-C6 56°; S8-C9-O10-C11 -72°; C9-O10-C11-O12 0°; O10-C11-C13-N14 -175°; S2 on C5 equatorial; O10 on C9 equatorial; N19 on C9 axial; S21 on C22 equatorial | 1.44
- 4: C1-S2-C5-C6 -171°; S8-C9-O10-C11 175°; C9-O10-C11-O12 -15°; O10-C11-C13-N14 173°; hydrogen bond N19-H···O12 2.08 Å | 1.54
- 5: C1-S2-C5-C6 -93°; S8-C9-O10-C11 170°; C9-O10-C11-O12 -11°; O10-C11-C13-N14 -3°; S2 on C5 axial; O10 on C9 axial; N19 on C9 equatorial; S21 on C22 axial; hydrogen bond N19-H···O12 2.04 Å | 1.72

CS(=O)(=O)[C@@H]1CCS[C@]2(OC(=O)c3nccnn3)NCS[C@H]12:

- 1: C1-S2-C5-C6 178°; S8-C9-O10-C11 -68°; C9-O10-C11-O12 -8°; O10-C11-C13-N14 155°; S2 on C5 equatorial; O10 on C9 axial; N19 on C9 equatorial; S21 on C22 axial; hydrogen bond N19-H···O12 2.20 Å | 0.00
- 2: C1-S2-C5-C6 58°; S8-C9-O10-C11 -67°; C9-O10-C11-O12 -9°; O10-C11-C13-N14 -33°; S2 on C5 equatorial; O10 on C9 axial; N19 on C9 equatorial; S21 on C22 axial; hydrogen bond N19-H···O12 2.20 Å | 0.27
- 3: C1-S2-C5-C6 -69°; S8-C9-O10-C11 -67°; C9-O10-C11-O12 -10°; O10-C11-C13-N14 149°; S2 on C5 equatorial; O10 on C9 axial; N19 on C9 equatorial; S21 on C22 axial; hydrogen bond N19-H···O12 2.22 Å | 0.83
- 4: C1-S2-C5-C6 -68°; S8-C9-O10-C11 -68°; C9-O10-C11-O12 -7°; O10-C11-C13-N14 -32°; S2 on C5 equatorial; O10 on C9 axial; N19 on C9 equatorial; S21 on C22 axial; hydrogen bond N19-H···O12 2.20 Å | 2.03
- 5: C1-S2-C5-C6 42°; S8-C9-O10-C11 -75°; C9-O10-C11-O12 -1°; O10-C11-C13-N14 175°; hydrogen bond N19-H···O12 2.15 Å | 2.88

CS(=O)(=O)[C@@H]1CCS[C@@H]2S[C@H](C(=O)c3cccc(Br)c3)C[C@H]21:

- 1: C1-S2-C5-C6 77°; S10-C11-C12-O13 -111°; C11-C12-C14-C15 6°; S2 on C5 equatorial; S10 on C9 equatorial; C21 on C22 equatorial | 0.00
- 2: C1-S2-C5-C6 77°; S10-C11-C12-O13 -110°; C11-C12-C14-C15 -179°; S2 on C5 equatorial; S10 on C9 equatorial; C21 on C22 equatorial | 0.05
- 3: C1-S2-C5-C6 -52°; S10-C11-C12-O13 -109°; C11-C12-C14-C15 -179°; S2 on C5 equatorial; S10 on C9 equatorial; C21 on C22 equatorial | 3.59
- 4: C1-S2-C5-C6 75°; S10-C11-C12-O13 -43°; C11-C12-C14-C15 -167°; S2 on C5 equatorial; S10 on C9 equatorial; C21 on C22 equatorial | 4.60
- 5: C1-S2-C5-C6 81°; S10-C11-C12-O13 -110°; C11-C12-C14-C15 4° | 5.28

CS(=O)(=O)[C@@H]1CCS[C@H]2S[C@@H](C(=O)c3cccc(Br)c3)C[C@@H]21:

- 1: C1-S2-C5-C6 -147°; S10-C11-C12-O13 112°; C11-C12-C14-C15 -5°; S2 on C5 axial; S10 on C9 equatorial; C21 on C22 equatorial | 0.00
- 2: C1-S2-C5-C6 -49°; S10-C11-C12-O13 110°; C11-C12-C14-C15 -1° | 3.53
- 3: C1-S2-C5-C6 -48°; S10-C11-C12-O13 110°; C11-C12-C14-C15 176° | 3.65
- 4: C1-S2-C5-C6 -49°; S10-C11-C12-O13 31°; C11-C12-C14-C15 -11°; S2 on C5 axial; S10 on C9 equatorial; C21 on C22 equatorial | 3.91